Computed conformers (gas phase, atoms numbered as in the SMILES, hydrogens last, ±0.4 kJ/mol):

CC(=O)CC[C@H](O)C1CC1:

| conformer | shape | relative energy (kJ/mol) |
| --- | --- | --- |
| 1 | C1-C2-C4-C5 -175°; C2-C4-C5-C6 82°; C4-C5-C6-O7 -52°; C5-C6-O7-H19 -33°; C5-C6-C8-C9 157°; hydrogen bond O7-H···O3 2.04 Å | 0.0 |
| 2 | C1-C2-C4-C5 168°; C2-C4-C5-C6 74°; C4-C5-C6-O7 -84°; C5-C6-O7-H19 34°; C5-C6-C8-C9 -157°; hydrogen bond O7-H···O3 1.86 Å | 4.0 |
| 3 | C1-C2-C4-C5 -158°; C2-C4-C5-C6 79°; C4-C5-C6-O7 -39°; C5-C6-O7-H19 -69°; C5-C6-C8-C9 -21° | 4.2 |
| 4 | C1-C2-C4-C5 -134°; C2-C4-C5-C6 82°; C4-C5-C6-O7 -51°; C5-C6-O7-H19 -166°; C5-C6-C8-C9 -89° | 5.0 |
| 5 | C1-C2-C4-C5 171°; C2-C4-C5-C6 -179°; C4-C5-C6-O7 60°; C5-C6-O7-H19 -173°; C5-C6-C8-C9 -87° | 5.3 |

COc1ccc([C@H](Cl)CCC2CCC2)cc1:

| conformer | shape | relative energy (kJ/mol) |
| --- | --- | --- |
| 1 | C1-O2-C3-C4 1°; C5-C6-C7-Cl8 -114°; C6-C7-C9-C10 -62°; C7-C9-C10-C11 -178°; C9-C10-C11-C12 172° | 0.0 |
| 2 | C1-O2-C3-C4 180°; C5-C6-C7-Cl8 -118°; C6-C7-C9-C10 -62°; C7-C9-C10-C11 180°; C9-C10-C11-C12 -67° | 0.1 |
| 3 | C1-O2-C3-C4 1°; C5-C6-C7-Cl8 -110°; C6-C7-C9-C10 -63°; C7-C9-C10-C11 -71°; C9-C10-C11-C12 -176° | 2.0 |
| 4 | C1-O2-C3-C4 -1°; C5-C6-C7-Cl8 69°; C6-C7-C9-C10 -63°; C7-C9-C10-C11 -69°; C9-C10-C11-C12 -175° | 2.6 |
| 5 | C1-O2-C3-C4 -178°; C5-C6-C7-Cl8 67°; C6-C7-C9-C10 -62°; C7-C9-C10-C11 -177°; C9-C10-C11-C12 174° | 3.4 |

N[C@H]1C[C@]2(C(=O)n3cnnn3)O[C@H](Cl)C[C@H]12:

| conformer | shape | relative energy (kJ/mol) |
| --- | --- | --- |
| 1 | H17-N1-C2-C3 -175°; C3-C4-C5-O6 -10°; C4-C5-N7-C8 173° | 0.0 |
| 2 | H17-N1-C2-C3 -41°; C3-C4-C5-O6 -127°; C4-C5-N7-C8 -177° | 3.7 |
| 3 | H17-N1-C2-C3 68°; C3-C4-C5-O6 118°; C4-C5-N7-C8 -175° | 8.8 |
| 4 | H17-N1-C2-C3 66°; C3-C4-C5-O6 -17°; C4-C5-N7-C8 177° | 11.4 |
| 5 | H17-N1-C2-C3 74°; C3-C4-C5-O6 95°; C4-C5-N7-C8 0° | 15.0 |

N[C@H]1C[C@]2(C(=O)n3cnnn3)O[C@@H](Cl)C[C@@H]12:

| conformer | shape | relative energy (kJ/mol) |
| --- | --- | --- |
| 1 | H17-N1-C2-C3 70°; C3-C4-C5-O6 95°; C4-C5-N7-C8 -169°; hydrogen bond N1-H···O6 2.11 Å | 0.0 |
| 2 | H17-N1-C2-C3 -159°; C3-C4-C5-O6 119°; C4-C5-N7-C8 -175° | 0.5 |
| 3 | H17-N1-C2-C3 169°; C3-C4-C5-O6 89°; C4-C5-N7-C8 -4°; hydrogen bond N1-H···O6 2.07 Å | 6.1 |

N[C@H]1C[C@@]2(C(=O)n3cnnn3)O[C@H](Cl)C[C@H]12:

| conformer | shape | relative energy (kJ/mol) |
| --- | --- | --- |
| 1 | H17-N1-C2-C3 178°; C3-C4-C5-O6 -92°; C4-C5-N7-C8 169° | 0.0 |
| 2 | H17-N1-C2-C3 67°; C3-C4-C5-O6 -93°; C4-C5-N7-C8 169° | 2.9 |
| 3 | H17-N1-C2-C3 -64°; C3-C4-C5-O6 -85°; C4-C5-N7-C8 4° | 8.0 |

O=Cc1ccnc(Cc2ccccc2)c1:

| conformer | shape | relative energy (kJ/mol) |
| --- | --- | --- |
| 1 | O1-C2-C3-C4 -1°; N6-C7-C8-C9 -113°; C7-C8-C9-C10 -107° | 0.0 |
| 2 | O1-C2-C3-C4 -179°; N6-C7-C8-C9 86°; C7-C8-C9-C10 98° | 0.1 |
| 3 | O1-C2-C3-C4 180°; N6-C7-C8-C9 96°; C7-C8-C9-C10 104° | 0.2 |
| 4 | O1-C2-C3-C4 -1°; N6-C7-C8-C9 78°; C7-C8-C9-C10 -84° | 0.8 |